# Computed vibrations of CC(=O)[C@]12CCCCC[C@@]1(NN)C[C@@H](C)C2, C13H24N2O (gas phase, harmonic)

Vibrational wavenumbers, cm⁻¹: 41, 70, 100, 123, 139, 170, 184, 202, 210, 224, 255, 268, 289, 308, 317, 327, 355, 365, 376, 390, 431, 435, 502, 508, 556, 585, 624, 639, 692, 788, 798, 836, 843, 845, 877, 889, 894, 918, 950, 963, 970, 988, 995, 1017, 1032, 1049, 1076, 1081, 1098, 1106, 1133, 1136, 1154, 1156, 1174, 1191, 1213, 1224, 1241, 1277, 1284, 1295, 1300, 1312, 1320, 1334, 1347, 1365, 1367, 1376, 1386, 1391, 1397, 1403, 1409, 1412, 1474, 1482, 1486, 1490, 1490, 1495, 1498, 1503, 1504, 1507, 1511, 1519, 1675, 1748, 3010, 3020, 3022, 3025, 3026, 3028, 3034, 3035, 3052, 3060, 3066, 3069, 3070, 3076, 3089, 3091, 3099, 3104, 3114, 3129, 3158, 3469, 3537, 3574
Zero-point energy: 955 kJ/mol
Entropy at 298.15 K (vibrations below 60 cm^-1 counted as 60): 521.6 J/(mol K)
Rotational constants (GHz): 0.662, 0.498, 0.430